Acidities (computed, gas phase, 298.15 K, ±0.5 kcal/mol)

CS(=O)(=O)c1cccc(NCC=O)c1:

{"ion_formed": "CS(=O)(=O)c1cccc(N[CH-]C=O)c1", "atom": "C", "deprotonation_enthalpy_kcal_per_mol": 344.5}
{"ion_formed": "CS(=O)(=O)c1cccc([N-]CC=O)c1", "atom": "N", "deprotonation_enthalpy_kcal_per_mol": 345.3}
{"ion_formed": "[CH2-]S(=O)(=O)c1cccc(NCC=O)c1", "atom": "C", "deprotonation_enthalpy_kcal_per_mol": 363.2}

CC(=O)OC(C)CC(=O)O:

{"ion_formed": "CC(=O)OC(C)CC(=O)[O-]", "atom": "O", "deprotonation_enthalpy_kcal_per_mol": 339.9}
{"ion_formed": "[CH2-]C(=O)OC(C)CC(=O)O", "atom": "C", "deprotonation_enthalpy_kcal_per_mol": 357.7}
{"ion_formed": "CC(=O)OC(C)[CH-]C(=O)O", "atom": "C", "deprotonation_enthalpy_kcal_per_mol": 358.2}